Geometry, calculated (isolated molecules, Å, at the energy minimum)

14
C4H4ClNO4
O 0.9914 1.2696 0.1245
H -0.0030 -0.5507 -1.9292
H 2.4134 0.5407 -0.7050
O 2.1650 -2.2931 -1.6557
C 0.4496 -0.8128 -0.9697
H -0.0735 -1.6910 -0.6047
Cl -3.4357 -0.1734 1.8349
C -2.4146 1.1943 1.9169
O -0.9887 0.2415 0.5308
C 0.2313 0.3586 -0.0542
H -2.7533 2.0030 2.5454
O 2.8249 -0.2505 -1.0978
C 1.8986 -1.1952 -1.2583
N -1.3055 1.3589 1.3221
SMILES: O=C(O)CC(=O)O/N=C\Cl

19
C5H10O3S
H 1.7197 0.1320 -1.7947
H -3.8283 -0.5966 -0.1290
H -2.0438 -0.4649 1.6246
C -0.4097 -0.6404 0.3149
H 1.9672 -1.2080 0.4832
O 0.4336 0.0299 1.1399
C 1.7500 1.1065 -1.3118
H 2.2256 -0.3072 2.0197
S 2.7628 1.0244 0.1652
C 1.8111 -0.2708 1.0156
O -0.0432 -1.4422 -0.5027
H -2.7548 -1.9926 -0.2651
H -1.8782 0.8537 0.5025
H 0.7532 1.4397 -1.0301
C -1.8311 -0.2333 0.5800
H -2.5975 -0.6572 -1.3933
C -2.8125 -0.9107 -0.3577
H 2.2167 1.8449 -1.9578
O 2.5593 2.2929 0.8965
SMILES: CCC(=O)OC[S@@](C)=O

20
C6H9NO4
C 0.7786 -0.3230 0.9583
O 2.0716 1.6140 0.3796
C -1.2684 -0.6690 -1.7819
O 0.7611 0.4875 -1.7418
H -3.1841 -1.7347 -1.8490
H -2.8673 -0.8224 -0.2794
H 1.3297 1.0695 -1.2097
H 1.2383 -1.0058 0.2450
C -2.4767 -1.2377 -1.1988
H 0.4996 -0.8548 1.8640
C -0.4846 0.2679 0.3556
O -1.2144 -1.9099 -1.0669
H -1.1012 -0.7601 -2.8485
O -1.4306 0.5637 1.0466
H 2.9107 1.5816 2.7089
N 2.2768 0.8373 2.4804
C 1.7621 0.7956 1.2362
H 1.9715 0.2092 3.1971
H -1.0567 1.4128 -1.3390
C -0.5159 0.4782 -1.1566
SMILES: NC(=O)CC(=O)[C@@H](O)[C@@H]1CO1

24
C7H14N2O
H 2.1532 0.2715 0.7998
O 1.0330 -1.3029 -1.0202
H 0.4574 -3.6490 0.0865
H 2.0511 3.3347 1.3003
H -1.8770 -2.3534 -1.0786
H -2.0095 0.3277 1.0819
H -0.1817 2.2406 1.2304
C -2.0326 0.2696 -0.0092
H -1.4220 -2.2860 0.6073
C -0.1350 -1.1540 -0.6900
C 0.5871 1.8140 0.5991
H -2.7080 -0.5283 -0.3005
H -0.4552 2.0072 -1.2662
H -2.4366 1.2054 -0.3917
H 0.0681 -3.6919 -1.4632
H 0.9790 0.9724 -1.3216
H 1.7110 1.0843 2.3750
C 1.9338 2.4765 0.6573
C -1.0195 -2.3694 -0.4037
C 0.1203 1.2576 -0.7185
N -0.3393 -3.6394 -0.5381
C 1.7284 1.1308 1.2969
N -0.7142 0.0721 -0.5762
H 2.5083 2.5099 -0.2568
SMILES: CN(CC1CC1)C(=O)CN